Isomers, computed (isolated molecules, 298.15 K)

**C6H12Si (±1.4 kJ/mol)**

isomer: enthalpy above the lowest of these (kJ/mol)
C[Si](C)(C)C1=CC1: 61.3
CCC1=C[C@H]([SiH3])C1: 99.1
[SiH3][C@H]1CC=CCC1: 2.2
CC(C)[C@H]1C=C1[SiH3]: 176.0
C[Si](C)(C)C1C=C1: 97.2
[SiH3][C@H]1C=CCCC1: 0.0

**C5H11NO2 (±1.5 kJ/mol)**

COCCN(C)C=O: 25.3
CC[C@H](C)C[N+](=O)[O-]: 206.1
COCN(C)C(C)=O: 0.0

**C8H8F2 (±1.9 kJ/mol)**

FCCc1ccc(F)cc1: 34.0
FC(F)Cc1ccccc1: 0.0
C#CCC1=C[C@H](C(F)F)C1: 315.0
CC#CC1=C[C@H](C(F)F)C1: 286.6
C#CCCC=C=CC(F)F: 342.5
C[C@H](F)c1ccc(F)cc1: 21.8
FCCc1cccc(F)c1: 32.9
Cc1ccc(C(F)F)cc1: 2.7
C#CC/C=C/C=C/C(F)F: 279.9
CC#C[C@H]1C=C(C(F)F)C1: 314.9
Cc1cccc(C(F)F)c1: 3.0
FCc1ccc(CF)cc1: 50.9

**C13H22N2O2 (±3 kJ/mol)**

NC(=O)N1C[C@H]2CC[C@]23C[C@@H](CCO)C[C@@H]3C1: 34.3
NC(=O)[C@H]1CCC[C@@H]2CCC[C@H](/C=N/O)[C@@H]2C1: 101.6
O=C(O[C@H]1CCCCN1)[C@@H]1CC[C@H]2NCC[C@H]21: 0.0

**C6H9ClO2 (±0.8 kJ/mol)**

CO[C@H]1CC[C@H](Cl)C1=O: 0.0
CO[C@H]1CC[C@@H](Cl)C1=O: 2.5

**C13H16N2Si (±3 kJ/mol)**

C[Si](C)(C)c1ncccc1-c1ccncc1: 0.0
C[Si](C)(C)C[C@H](C#N)c1ccc(C#N)cc1: 7.5